**Calculated conformers (gas phase, atoms numbered as in the SMILES, hydrogens last, from a machine-learned potential, ±0.4 kJ/mol)**

C[C@H](CN)[P@](C)N(O)c1snc2c1[C@H](C#N)C[C@]2(C)F:

conformer: shape | energy above the lowest (kJ/mol)
1: C1-C2-C3-N4 66°; C2-C3-N4-H27 -170°; C1-C2-P5-C6 -63°; C2-P5-N7-O8 60°; P5-N7-O8-H32 -119° | 0.00
2: C1-C2-C3-N4 -69°; C2-C3-N4-H27 -163°; C1-C2-P5-C6 21°; C2-P5-N7-O8 62°; P5-N7-O8-H32 -120° | 2.54
3: C1-C2-C3-N4 178°; C2-C3-N4-H27 70°; C1-C2-P5-C6 -56°; C2-P5-N7-O8 40°; P5-N7-O8-H32 110° | 2.67
4: C1-C2-C3-N4 64°; C2-C3-N4-H27 56°; C1-C2-P5-C6 -68°; C2-P5-N7-O8 54°; P5-N7-O8-H32 -111° | 3.30
5: C1-C2-C3-N4 67°; C2-C3-N4-H27 170°; C1-C2-P5-C6 172°; C2-P5-N7-O8 71°; P5-N7-O8-H32 -116° | 5.55

C[C@H](CN)[P@](C)N(O)c1snc2c1[C@H](C#N)C[C@@]2(C)F:

1: C1-C2-C3-N4 155°; C2-C3-N4-H27 162°; C1-C2-P5-C6 -90°; C2-P5-N7-O8 50°; P5-N7-O8-H32 -73°; hydrogen bond O8-H···N4 1.73 Å | 0.00
2: C1-C2-C3-N4 154°; C2-C3-N4-H27 -82°; C1-C2-P5-C6 -91°; C2-P5-N7-O8 56°; P5-N7-O8-H32 -79°; hydrogen bond O8-H···N4 1.73 Å | 0.00
3: C1-C2-C3-N4 -60°; C2-C3-N4-H27 69°; C1-C2-P5-C6 168°; C2-P5-N7-O8 64°; P5-N7-O8-H32 -54°; hydrogen bond O8-H···N4 1.69 Å | 1.15
4: C1-C2-C3-N4 177°; C2-C3-N4-H27 -60°; C1-C2-P5-C6 -65°; C2-P5-N7-O8 -97°; P5-N7-O8-H32 72°; hydrogen bond O8-H···N4 1.85 Å | 31.97
5: C1-C2-C3-N4 -66°; C2-C3-N4-H27 -70°; C1-C2-P5-C6 -78°; C2-P5-N7-O8 41°; P5-N7-O8-H32 115° | 40.55